Calculated geometry (isolated molecules, Å, at the energy minimum)

27
C9H16O2
C -0.77 -0.77 1.14
H 0.42 -1.76 -1.24
H 1.64 -1.50 1.57
C 0.91 -0.94 -0.72
H -0.43 -0.70 3.30
C 0.60 0.84 2.14
H 0.39 1.01 -2.59
C -0.95 0.75 -0.91
C -0.00 -0.01 0.04
H -1.53 1.40 -0.25
H -2.46 -0.83 -0.97
H -1.74 -0.30 1.31
C -0.18 1.62 -1.89
H -0.87 2.24 -2.47
H 1.54 1.04 2.65
O 0.80 0.96 0.74
C 0.12 -0.58 2.36
H 2.83 -1.54 -1.34
H -0.92 -1.82 0.90
C -1.91 -0.18 -1.65
O 1.18 -1.52 2.42
H 2.74 -0.02 -0.28
H -2.63 0.40 -2.21
C 2.24 -0.83 -0.78
H 0.51 2.28 -1.37
H -1.37 -0.81 -2.36
H -0.16 1.56 2.48
SMILES: C=C[C@@]1(C(C)C)C[C@@H](O)CO1

27
C9H16O2
H -2.62 -0.78 -0.28
H 2.06 0.14 -1.08
H 2.98 1.57 0.59
H 1.97 -0.96 0.30
C 0.07 0.08 -0.16
H -0.75 -3.29 0.13
H -0.95 -2.34 -1.34
C -0.39 0.34 -1.58
H 1.23 0.48 2.48
C -0.62 -1.16 0.44
H -0.14 -1.31 1.42
C 0.85 2.07 0.67
C 1.62 -0.01 -0.10
H 0.92 2.61 -0.29
H 0.66 -2.57 -0.64
C -0.39 -2.41 -0.40
O 2.12 0.69 2.19
H -0.02 -0.36 -2.32
O -0.27 1.20 0.68
H -2.55 -1.80 1.16
C -2.10 -0.93 0.67
H -2.28 -0.05 1.29
C -1.17 1.35 -1.95
C 2.02 1.13 0.85
H -1.54 2.06 -1.22
H 0.74 2.78 1.49
H -1.45 1.49 -2.98
SMILES: C=C[C@@]1(C(C)C)C[C@H](O)CO1

51
C18H29NO2S
H -0.84 3.34 4.25
C -1.59 -1.72 -0.30
H 1.76 -4.62 -1.63
H -2.28 2.37 3.90
C 1.03 -2.55 -2.24
H -2.49 0.65 0.17
C -0.25 -1.04 -0.11
H -0.52 -1.54 2.03
H -3.41 2.69 1.52
H 0.53 0.96 -0.01
H -2.14 -1.94 0.61
H -1.72 -1.80 -2.42
H -1.64 0.58 -2.13
H -0.44 1.87 -2.02
H 0.09 -3.51 -0.27
H 0.95 -3.41 1.96
C 3.99 0.54 -1.21
H 2.28 -2.37 1.51
H -3.06 4.19 0.68
H -3.16 -2.46 -1.48
C 0.31 -1.38 1.34
C -2.59 3.35 1.21
C -2.18 -2.01 -1.47
H 4.84 -0.05 -1.56
O 2.32 0.04 -2.84
H 0.86 -0.53 1.72
C 2.72 -0.12 -1.70
H 2.52 -0.90 0.14
C -1.66 2.62 0.23
C -1.89 3.92 2.44
S -0.36 1.61 2.78
H -1.03 4.51 2.11
C -1.43 2.88 3.45
H 1.49 -2.07 -3.09
H 0.07 0.25 -2.45
H -0.67 3.08 0.26
C -0.41 0.49 -0.34
C 1.87 -3.57 -1.40
H 0.08 -3.00 -2.52
H -2.04 2.76 -0.78
C 1.25 -2.64 1.26
C 1.06 -3.02 -0.19
H -2.57 4.61 2.96
H 2.92 -3.30 -1.38
H 4.04 0.62 -0.13
C -0.62 0.81 -1.82
H 4.05 1.53 -1.65
C 0.88 -1.71 -0.94
O -1.47 0.79 1.87
N 2.11 -0.92 -0.78
C -1.54 1.12 0.47
SMILES: C=C[C@@]1([C@@H](C)[C@@H]2CCCCSO2)CC[C@@H]2CC[C@]21NC(C)=O

51
C18H29NO2S
H 3.07 -3.02 0.94
H -0.15 -0.91 -1.37
H -2.69 0.61 -2.12
C 3.14 2.23 -0.41
H 0.41 -0.70 3.87
C -1.03 -1.59 2.47
C -3.78 -1.50 0.19
H 2.72 0.07 -3.10
O 0.45 -3.02 0.26
C 3.37 1.62 -1.79
N 0.81 -0.91 1.02
C -2.46 -1.46 0.01
H -2.32 -1.08 -2.45
H -1.45 0.18 -3.31
H -1.26 -0.39 4.38
C -2.07 1.07 2.15
C -0.04 1.24 -1.40
H -1.77 1.88 0.20
C -1.88 -0.09 -2.35
O 0.62 1.56 -0.16
C -1.54 -0.27 0.15
H 3.26 -1.32 0.48
H -0.75 2.04 -1.61
H -2.81 0.43 2.64
H -0.53 -2.56 2.48
H 4.36 1.15 -1.78
H -2.20 2.08 2.55
H -1.94 -2.38 -0.24
H 1.44 -0.13 0.96
H 3.39 2.41 -2.53
C 0.96 1.17 -2.56
C 2.33 0.58 -2.22
H -4.36 -0.63 0.47
H 3.84 3.05 -0.23
C -0.83 -0.07 -1.22
C -0.67 0.52 2.41
H 0.09 1.30 2.38
S 1.52 2.95 -0.15
H -4.32 -2.43 0.08
H -3.30 1.05 0.34
C 2.71 -2.24 0.28
H -2.10 -1.74 2.45
H 2.88 -2.56 -0.75
H 3.30 1.49 0.38
C -0.56 -0.61 1.35
H 0.51 0.59 -3.36
C -0.61 -0.54 3.52
H 2.22 -0.20 -1.45
C 1.22 -2.10 0.50
C -2.25 1.01 0.63
H 1.11 2.18 -2.96
SMILES: C=C[C@@]1([C@@H](C)[C@@H]2CCCCSO2)CC[C@H]2CC[C@]21NC(C)=O

51
C18H29NO2S
H 3.02 1.30 0.52
C -2.26 0.35 3.69
H 1.34 1.24 2.85
C 0.27 -2.92 1.17
H -0.50 -1.33 3.12
C -0.09 0.97 -0.98
H -2.32 1.43 3.81
H -0.23 1.30 -5.23
C 1.13 -0.63 0.70
H -0.74 -1.75 -1.05
H 0.55 1.40 0.95
H -1.06 2.64 -0.17
H -1.87 3.72 -2.13
H 0.32 3.07 -1.18
H 2.57 0.25 3.80
H 0.41 -3.32 2.18
H -1.20 3.41 -4.31
H 2.21 2.44 -0.55
O 0.50 0.48 -2.22
C -0.55 2.41 -1.11
C -0.90 1.31 -4.37
C -1.48 2.71 -2.28
H -2.13 -1.41 -0.02
S -0.58 -0.12 -3.31
C -0.79 2.65 -3.64
N -0.86 -0.99 2.25
H 0.27 2.89 -3.52
C -0.16 -1.43 1.06
H 1.41 -1.53 -1.26
H 2.68 0.86 -1.16
C 0.95 0.80 0.13
C 1.96 -0.59 1.97
H -1.92 1.15 -4.73
H 2.39 -3.33 0.97
C -1.16 -1.88 -0.05
H 2.61 -1.45 2.13
H -1.66 -0.08 4.48
H -1.81 -3.60 1.13
H -0.97 0.37 -0.78
H -0.92 -4.10 -0.32
C -1.72 0.06 2.31
C -1.02 -3.33 0.43
H -2.34 2.04 -2.26
H -3.27 -0.05 3.75
C 1.82 -1.62 -0.26
H 2.89 -1.41 -0.34
C 2.30 1.38 -0.29
H 1.47 -3.78 -0.45
C 1.94 0.35 2.92
C 1.56 -3.02 0.33
O -2.07 0.70 1.33
SMILES: C=C[C@@]1([C@@H](C)[C@H]2CCCCSO2)CC[C@@H]2CC[C@@]21NC(C)=O